**Bond dissociation enthalpy by substituent (calculated, isolated molecules, 298.15 K, ±2 kJ/mol)**

| substituent | molecule | product | bond dissociation enthalpy (kJ/mol) |
| --- | --- | --- | --- |
| isopropyl | CC(=O)ON1CCN(C(C)C)CC1 | CC(=O)ON1C[CH]N(C(C)C)CC1 + [H] | 385.8 |
| methyl | CC(=O)ON1CCN(C)CC1 | CC(=O)ON1C[CH]N(C)CC1 + [H] | 386.4 |
| hydroxymethyl | CC(=O)ON1CCN(CO)CC1 | CC(=O)ON1C[CH]N(CO)CC1 + [H] | 388.1 |
| aminomethyl | CC(=O)ON1CCN(CN)CC1 | CC(=O)ON1C[CH]N(CN)CC1 + [H] | 390.3 |
| acetyl | CC(=O)ON1CCN(C(C)=O)CC1 | CC(=O)ON1C[CH]N(C(C)=O)CC1 + [H] | 390.7 |
| benzyl | CC(=O)ON1CCN(Cc2ccccc2)CC1 | CC(=O)ON1C[CH]N(Cc2ccccc2)CC1 + [H] | 393.0 |
| carbamoyl | CC(=O)ON1CCN(C(N)=O)CC1 | CC(=O)ON1C[CH]N(C(N)=O)CC1 + [H] | 393.5 |
| methylthio | CSN1CCN(OC(C)=O)CC1 | CSN1[CH]CN(OC(C)=O)CC1 + [H] | 394.5 |
| acetoxy | CC(=O)ON1CCN(OC(C)=O)CC1 | CC(=O)ON1[CH]CN(OC(C)=O)CC1 + [H] | 397.0 |
| formyl | CC(=O)ON1CCN(C=O)CC1 | CC(=O)ON1C[CH]N(C=O)CC1 + [H] | 397.1 |
| hydroxy | CC(=O)ON1CCN(O)CC1 | CC(=O)ON1C[CH]N(O)CC1 + [H] | 401.2 |
| cyano | CC(=O)ON1CCN(C#N)CC1 | CC(=O)ON1C[CH]N(C#N)CC1 + [H] | 401.7 |

| substituent | molecule | product | bond dissociation enthalpy (kJ/mol) |
| --- | --- | --- | --- |
| 2-furyl | O=CN(CO)Cc1ccco1 | O=C[N]CO + [CH2]c1ccco1 | 329.1 |
| ethynyl | C#CCN(C=O)CO | C#C[CH2] + O=C[N]CO | 336.3 |
| H | CN(C=O)CO | [CH3] + O=C[N]CO | 390.0 |
| trifluoromethyl | O=CN(CO)CC(F)(F)F | O=C[N]CO + [CH2]C(F)(F)F | 393.7 |
| difluoromethyl | O=CN(CO)CC(F)F | O=C[N]CO + [CH2]C(F)F | 399.3 |
| trifluoromethoxy | O=CN(CO)COC(F)(F)F | O=C[N]CO + [CH2]OC(F)(F)F | 400.1 |
| methoxymethyl | COCCN(C=O)CO | [CH2]COC + O=C[N]CO | 411.4 |
| methylsulfonyl | CS(=O)(=O)CN(C=O)CO | [CH2]S(C)(=O)=O + O=C[N]CO | 416.8 |

| substituent | molecule | product | bond dissociation enthalpy (kJ/mol) |
| --- | --- | --- | --- |
| chloro | CC(C)CC(N)CCl | CC(C)C[C](N)CCl + [H] | 371.1 |
| dimethylamino | CC(C)CC(N)CN(C)C | CC(C)C[C](N)CN(C)C + [H] | 373.9 |
| vinyl | C=CCC(N)CC(C)C | C=CC[C](N)CC(C)C + [H] | 376.2 |
| trifluoromethyl | CC(C)CC(N)CC(F)(F)F | CC(C)C[C](N)CC(F)(F)F + [H] | 376.3 |
| methoxycarbonyl | COC(=O)CC(N)CC(C)C | COC(=O)C[C](N)CC(C)C + [H] | 378.3 |
| phenyl | CC(C)CC(N)Cc1ccccc1 | CC(C)C[C](N)Cc1ccccc1 + [H] | 378.8 |
| hydroxymethyl | CC(C)CC(N)CCO | CC(C)C[C](N)CCO + [H] | 380.0 |
| benzyl | CC(C)CC(N)CCc1ccccc1 | CC(C)C[C](N)CCc1ccccc1 + [H] | 380.1 |
| ethyl | CCCC(N)CC(C)C | CCC[C](N)CC(C)C + [H] | 380.6 |
| methyl | CCC(N)CC(C)C | CC[C](N)CC(C)C + [H] | 381.1 |
| methoxy | COCC(N)CC(C)C | COC[C](N)CC(C)C + [H] | 381.5 |
| acetamido | CC(=O)NCC(N)CC(C)C | CC(=O)NC[C](N)CC(C)C + [H] | 385.4 |